**Reaction enthalpies from bond strengths (computed, isolated molecules, 298.15 K, bond dissociation enthalpies in kJ/mol, from a machine-learned potential, ±2 kJ/mol)**

N#CN1CCC(CO)CC1 + hydrogen peroxide, OO → OCC1CCN(O)CC1 + N#CO; broken N-C in N#CN1CCC(CO)CC1 466.5, O-O in hydrogen peroxide, OO 209.5; formed N-O in OCC1CCN(O)CC1 266.2, C-O in N#CO 491.9; ΔH 676.0 - 758.1 = -82.1 kJ/mol

N#CN1CCC(S)CC1 + hydrogen, [H][H] → hydrogen cyanide, C#N + SC1CCNCC1; broken C-N in N#CN1CCC(S)CC1 463.8, H-H in hydrogen, [H][H] 435.4; formed C-H in hydrogen cyanide, C#N 528.3, N-H in SC1CCNCC1 400.3; ΔH 899.2 - 928.6 = -29.4 kJ/mol

NC(=O)C1CCN(C(=O)O)CC1 + methane, C → CC1CCN(C(=O)O)CC1 + formamide, NC=O; broken C-C in NC(=O)C1CCN(C(=O)O)CC1 358.6, C-H in methane, C 438.0; formed C-C in CC1CCN(C(=O)O)CC1 374.4, C-H in formamide, NC=O 392.6; ΔH 796.6 - 767.0 = 29.6 kJ/mol

NC(=O)C1CCN(C(N)=O)CC1 + hydrogen peroxide, OO → hydroxylamine, NO + NC(=O)C1CCN(C(=O)O)CC1; broken N-C in NC(=O)C1CCN(C(N)=O)CC1 395.2, O-O in hydrogen peroxide, OO 209.5; formed N-O in hydroxylamine, NO 265.9, C-O in NC(=O)C1CCN(C(=O)O)CC1 450.6; ΔH 604.7 - 716.5 = -111.8 kJ/mol

NC(=O)C1CCN(F)CC1 + hydrogen bromide, Br → NBr + O=CC1CCN(F)CC1; broken N-C in NC(=O)C1CCN(F)CC1 409.6, Br-H in hydrogen bromide, Br 364.7; formed N-Br in NBr 217.8, C-H in O=CC1CCN(F)CC1 374.0; ΔH 774.3 - 591.8 = 182.5 kJ/mol